Heats of reaction, computed (gas phase, 298.15 K, ±3 kJ/mol)

reaction	reaction enthalpy (kJ/mol)	Gibbs energy of reaction (kJ/mol)
O=C(CC1CC1)SCF + methane, C → CC(=O)SCF + methylcyclopropane, CC1CC1	11.0	0.0
O=C(CC1CC1)SCF + chlorine, ClCl → O=C(CC1(Cl)CC1)SCF + hydrogen chloride, Cl	-119.1	-114.1